**Enthalpies of homolysis, computed (isolated molecules, 298.15 K, ±0.02 eV)**

CC(=O)NN1CCN(C(C)C)CC1:

| bond | radicals formed | enthalpy of homolysis (eV) |
| --- | --- | --- |
| C-H | [CH2]C(C)N1CCN(NC(C)=O)CC1 + hydrogen atom ([H]) | 4.399 |
| C-H | [CH2]C(=O)NN1CCN(C(C)C)CC1 + hydrogen atom ([H]) | 4.261 |
| C-H | CC(=O)NN1[CH]CN(C(C)C)CC1 + hydrogen atom ([H]) | 4.132 |
| C-H | CC(=O)NN1C[CH]N(C(C)C)CC1 + hydrogen atom ([H]) | 4.058 |
| C-H | C[C](C)N1CCN(NC(C)=O)CC1 + hydrogen atom ([H]) | 4.007 |
| C-C | methyl radical ([CH3]) + CC(C)N1CCN(N[C]=O)CC1 | 3.814 |
| N-H | CC(=O)[N]N1CCN(C(C)C)CC1 + hydrogen atom ([H]) | 3.664 |
| C-C | C[CH]N1CCN(NC(C)=O)CC1 + methyl radical ([CH3]) | 3.536 |
| C-N | CC(=O)NN1CC[N]CC1 + isopropyl radical (C[CH]C) | 3.461 |
| C-N | acetyl radical (C[C]=O) + CC(C)N1CCN([NH])CC1 | 3.311 |
| N-N | CC([NH])=O + CC(C)N1CC[N]CC1 | 3.155 |

CC(=O)NN1CCN(C(F)(F)F)CC1:

| bond | radicals formed | enthalpy of homolysis (eV) |
| --- | --- | --- |
| C-F | CC(=O)NN1CCN([C](F)F)CC1 + fluorine atom ([F]) | 5.448 |
| C-H | [CH2]C(=O)NN1CCN(C(F)(F)F)CC1 + hydrogen atom ([H]) | 4.261 |
| C-N | CC(=O)NN1CC[N]CC1 + F[C](F)F | 4.223 |
| C-H | CC(=O)NN1C[CH]N(C(F)(F)F)CC1 + hydrogen atom ([H]) | 4.178 |
| C-H | CC(=O)NN1[CH]CN(C(F)(F)F)CC1 + hydrogen atom ([H]) | 4.130 |
| C-C | methyl radical ([CH3]) + O=[C]NN1CCN(C(F)(F)F)CC1 | 3.802 |
| N-H | CC(=O)[N]N1CCN(C(F)(F)F)CC1 + hydrogen atom ([H]) | 3.686 |
| C-N | acetyl radical (C[C]=O) + [NH]N1CCN(C(F)(F)F)CC1 | 3.309 |
| N-N | CC([NH])=O + FC(F)(F)N1CC[N]CC1 | 3.142 |

CC(=O)NN1CCN(C(N)=O)CC1:

| bond | radicals formed | enthalpy of homolysis (eV) |
| --- | --- | --- |
| N-H | CC(=O)NN1CCN(C([NH])=O)CC1 + hydrogen atom ([H]) | 4.614 |
| C-H | [CH2]C(=O)NN1CCN(C(N)=O)CC1 + hydrogen atom ([H]) | 4.246 |
| C-H | CC(=O)NN1[CH]CN(C(N)=O)CC1 + hydrogen atom ([H]) | 4.142 |
| C-N | CC(=O)NN1CCN([C]=O)CC1 + amino radical ([NH2]) | 4.105 |
| C-H | CC(=O)NN1C[CH]N(C(N)=O)CC1 + hydrogen atom ([H]) | 4.087 |
| C-N | CC(=O)NN1CC[N]CC1 + N[C]=O | 3.862 |
| C-C | methyl radical ([CH3]) + NC(=O)N1CCN(N[C]=O)CC1 | 3.780 |
| N-H | CC(=O)[N]N1CCN(C(N)=O)CC1 + hydrogen atom ([H]) | 3.662 |
| C-N | acetyl radical (C[C]=O) + [NH]N1CCN(C(N)=O)CC1 | 3.275 |
| N-N | CC([NH])=O + NC(=O)N1CC[N]CC1 | 3.076 |

CC(=O)NN1CCN(CN)CC1:

| bond | radicals formed | enthalpy of homolysis (eV) |
| --- | --- | --- |
| N-H | CC(=O)NN1CCN(C[NH])CC1 + hydrogen atom ([H]) | 4.380 |
| C-H | [CH2]C(=O)NN1CCN(CN)CC1 + hydrogen atom ([H]) | 4.260 |
| C-H | CC(=O)NN1[CH]CN(CN)CC1 + hydrogen atom ([H]) | 4.116 |
| C-H | CC(=O)NN1CCN([CH]N)CC1 + hydrogen atom ([H]) | 4.051 |
| C-H | CC(=O)NN1C[CH]N(CN)CC1 + hydrogen atom ([H]) | 4.012 |
| C-C | methyl radical ([CH3]) + NCN1CCN(N[C]=O)CC1 | 3.824 |
| N-H | CC(=O)[N]N1CCN(CN)CC1 + hydrogen atom ([H]) | 3.670 |
| C-N | [CH2]N1CCN(NC(C)=O)CC1 + amino radical ([NH2]) | 3.516 |
| C-N | CC(=O)NN1CC[N]CC1 + [CH2]N | 3.372 |
| C-N | acetyl radical (C[C]=O) + [NH]N1CCN(CN)CC1 | 3.309 |
| N-N | CC([NH])=O + NCN1CC[N]CC1 | 3.149 |